Calculated positions (pm) and forces (nN, ±0.014), distorted molecules. Atoms in the order of the SMILES, hydrogens last

**c1cc(-c2ccn[nH]2)ccn1**

Energy above the relaxed shape: 38 zJ

Positions:
C1 -123.4 246.4 17.5
C2 -119.8 108.2 18.9
C3 -0.5 43.0 -0.4
C4 3.4 -103.0 -3.5
C5 -73.4 -200.6 56.2
C6 -20.8 -322.4 19.8
N7 91.4 -304.8 -48.8
N8 108.0 -173.7 -64.1
C9 114.2 120.0 -17.4
C10 99.4 258.9 -21.6
N11 -15.5 323.1 -1.4
H12 -219.0 299.4 33.3
H13 -214.4 51.5 30.5
H14 -163.0 -180.0 111.6
H15 -50.4 -423.3 45.2
H16 178.3 -133.4 -119.9
H17 209.9 78.2 -32.1
H18 191.4 317.4 -29.3

Forces:
C1 -0.818 0.928 0.288
C2 -2.737 -0.213 0.145
C3 0.996 -1.440 -0.180
C4 2.610 -1.102 -0.370
C5 -2.239 2.204 0.006
C6 1.722 -0.912 0.114
N7 1.335 -1.265 -1.549
N8 -4.284 0.950 2.690
C9 -1.905 1.499 -0.457
C10 1.215 -0.604 0.998
N11 -0.059 0.123 -0.269
H12 1.046 -0.517 -0.202
H13 1.318 0.708 -0.085
H14 -0.139 -0.163 0.258
H15 -0.074 0.397 -0.042
H16 1.341 -0.032 -0.983
H17 1.434 -0.761 -0.050
H18 -0.764 0.202 -0.309

**CS[C@@H]1CC[C@H]1C(F)F**

Energy above the relaxed shape: 43 zJ

Positions:
C1 139.0 224.4 92.8
S2 43.7 107.2 184.8
C3 -49.7 24.9 50.9
C4 -158.4 -74.2 98.9
C5 -116.4 -161.8 -23.1
C6 15.8 -87.2 -31.4
C7 73.9 -62.0 -165.5
F8 -16.9 13.0 -243.6
F9 185.2 16.5 -159.8
H10 70.0 299.9 39.9
H11 206.6 181.2 20.7
H12 194.4 282.9 165.5
H13 -90.0 99.1 -18.9
H14 -258.5 -37.0 102.4
H15 -132.7 -117.2 189.9
H16 -113.7 -267.7 -4.9
H17 -182.2 -137.9 -109.6
H18 90.0 -138.5 32.3
H19 95.1 -152.2 -219.5

Forces:
C1 -1.719 3.087 -1.329
S2 -0.984 -1.189 -0.487
C3 0.507 1.477 0.488
C4 1.003 1.156 -3.452
C5 -2.290 0.256 -0.558
C6 0.843 -0.671 1.681
C7 -1.375 2.736 -0.956
F8 1.111 -1.400 1.062
F9 -0.120 -0.657 0.173
H10 1.575 -1.915 1.023
H11 0.209 -0.370 -0.192
H12 0.315 -0.059 0.136
H13 -0.084 0.060 0.511
H14 -0.922 0.303 -0.032
H15 0.816 -1.374 2.620
H16 0.070 -0.723 -0.255
H17 0.795 -0.464 0.814
H18 -0.137 0.323 -0.609
H19 0.389 -0.573 -0.635

**C=CCc1ccc(CC(C)=O)s1**

Energy above the relaxed shape: 291 zJ

Positions:
C1 -304.7 102.0 270.0
C2 -186.2 33.2 253.8
C3 -176.8 -110.0 183.3
C4 -71.3 -97.7 84.9
C5 27.4 -186.7 66.0
C6 102.1 -162.2 -60.4
C7 43.2 -58.4 -135.2
C8 86.1 -2.9 -263.8
C9 142.6 138.9 -249.8
C10 252.8 159.4 -140.4
O11 111.6 219.4 -325.6
S12 -94.2 2.1 -42.3
H13 -310.7 201.3 310.7
H14 -395.2 66.8 227.5
H15 -95.0 72.8 302.0
H16 -134.9 -176.4 268.5
H17 -272.7 -131.5 159.5
H18 61.2 -260.6 127.6
H19 177.0 -220.9 -94.1
H20 14.9 -4.4 -331.4
H21 172.3 -72.1 -300.3
H22 212.1 141.7 -42.8
H23 286.7 260.9 -141.7
H24 335.9 89.8 -146.3

Forces:
C1 3.891 -1.347 -1.014
C2 -2.967 -0.031 1.013
C3 5.263 4.523 8.815
C4 -0.832 -3.630 0.305
C5 3.584 2.486 -5.791
C6 -7.003 4.389 2.398
C7 -0.214 -3.058 4.032
C8 7.854 -1.488 4.303
C9 4.334 -6.821 5.449
C10 -1.563 -0.265 -0.746
O11 -2.365 6.955 -5.306
S12 0.723 3.171 -4.616
H13 0.441 0.136 0.564
H14 -1.039 -0.789 -0.523
H15 -0.693 -0.438 -0.895
H16 -1.626 0.998 -2.301
H17 -4.274 -1.927 -2.138
H18 0.519 -2.900 2.944
H19 3.831 -2.549 -1.534
H20 -5.488 0.217 -5.377
H21 -2.062 1.981 0.771
H22 -0.804 -0.232 0.882
H23 0.433 0.788 -0.457
H24 0.057 -0.173 -0.780

**C#CC/C=C\C(=O)OCc1ccc(OC)cc1**

Energy above the relaxed shape: 62 zJ

Positions:
C1 226.4 525.4 -95.9
C2 151.7 470.0 -19.3
C3 58.9 402.9 71.6
C4 -77.5 388.7 9.9
C5 -161.2 285.3 22.0
C6 -133.2 162.8 99.5
O7 -39.8 145.1 174.4
O8 -228.4 70.8 76.2
C9 -210.2 -56.6 142.5
C10 -122.2 -147.9 63.0
C11 14.7 -154.2 85.8
C12 86.2 -237.4 8.2
C13 40.8 -316.3 -90.0
O14 111.1 -401.1 -169.4
C15 251.0 -406.5 -149.5
C16 -96.8 -311.2 -113.9
C17 -176.7 -227.8 -38.0
H18 293.2 573.7 -162.8
H19 97.6 305.9 101.6
H20 50.1 462.2 163.1
H21 -109.8 472.4 -50.7
H22 -256.4 287.2 -29.1
H23 -169.7 -38.6 241.7
H24 -310.9 -96.5 150.2
H25 58.3 -92.0 162.9
H26 202.7 -240.1 30.5
H27 297.1 -309.2 -166.9
H28 288.7 -477.9 -222.0
H29 275.3 -440.7 -48.7
H30 -138.1 -373.5 -191.9
H31 -283.2 -224.4 -57.0

Forces:
C1 0.012 0.011 -0.014
C2 -0.031 -0.024 0.027
C3 0.005 0.040 0.019
C4 0.043 0.022 0.014
C5 -0.053 -0.030 -0.019
C6 -0.024 -0.059 0.001
O7 0.022 -0.008 0.011
O8 0.028 0.051 -0.008
C9 -0.085 -0.015 -0.076
C10 -0.572 0.370 0.293
C11 -3.147 1.740 1.258
C12 10.713 -0.331 1.965
C13 -3.025 -1.558 -2.400
O14 0.184 0.222 0.280
C15 0.139 -0.002 0.062
C16 -0.298 -0.316 -0.425
C17 -0.046 0.026 0.012
H18 0.009 0.009 -0.011
H19 0.008 -0.018 0.003
H20 -0.005 -0.016 -0.022
H21 -0.011 0.016 -0.020
H22 0.008 0.005 0.008
H23 0.018 0.000 0.035
H24 -0.013 -0.002 0.025
H25 0.205 -0.195 -0.178
H26 -3.984 0.060 -0.796
H27 0.012 -0.022 0.010
H28 -0.023 0.011 0.012
H29 0.005 0.014 -0.048
H30 -0.117 -0.003 -0.029
H31 0.028 0.002 0.011

**NC/C=C/c1ccc(C(F)(F)F)cc1**

Energy above the relaxed shape: 292 zJ

Positions:
N1 285.2 349.1 -94.7
C2 253.0 233.9 -171.8
C3 175.5 129.3 -77.4
C4 63.0 76.7 -113.1
C5 -14.7 -17.1 -27.5
C6 -147.4 -49.2 -63.5
C7 -225.3 -127.0 3.8
C8 -174.9 -186.3 125.0
C9 -260.7 -281.4 199.3
F10 -252.7 -406.2 150.3
F11 -218.7 -298.6 325.7
F12 -385.2 -246.6 206.1
C13 -39.7 -157.6 157.1
C14 36.5 -74.6 90.1
H15 184.0 400.2 -78.2
H16 334.0 411.6 -146.2
H17 200.3 244.4 -263.9
H18 346.5 188.7 -191.4
H19 220.5 113.7 20.2
H20 16.0 99.9 -214.0
H21 -193.0 -7.4 -166.7
H22 -329.0 -155.1 -22.0
H23 -2.7 -198.9 257.3
H24 133.4 -60.9 117.8

Forces:
N1 -9.434 0.693 4.438
C2 -1.047 -4.293 3.643
C3 4.936 4.766 -1.666
C4 -5.082 -2.384 -2.026
C5 -0.148 0.580 -0.721
C6 2.833 6.569 -9.118
C7 -4.863 -6.938 7.374
C8 1.221 2.131 -3.129
C9 3.163 -1.714 1.801
F10 -0.612 -0.217 -1.384
F11 0.406 0.853 0.945
F12 -2.563 0.719 -0.626
C13 -4.862 -5.596 7.776
C14 -1.063 2.941 -5.769
H15 5.417 -2.107 -0.352
H16 3.215 3.881 -3.193
H17 -1.012 0.517 -1.079
H18 1.689 -1.207 -0.964
H19 0.022 -0.003 -0.247
H20 1.094 -0.405 2.179
H21 2.222 -1.123 3.902
H22 1.189 0.782 -0.308
H23 -0.701 0.626 -2.668
H24 3.979 0.933 1.187

**O=[N+]([O-])c1ccc(-c2cccs2)[nH]1**

Energy above the relaxed shape: 1866 zJ

Positions:
O1 -13.0 -175.7 428.8
N2 32.4 -164.0 303.0
O3 91.3 -254.6 273.8
C4 -20.9 -79.8 219.2
C5 -101.9 28.8 242.3
C6 -97.4 81.8 101.9
C7 -26.6 42.4 16.9
C8 11.2 42.2 -108.4
C9 69.0 -10.4 -197.1
C10 89.2 37.4 -328.3
C11 21.1 149.3 -357.1
S12 -76.5 185.0 -210.9
N13 7.6 -60.5 85.0
H14 -150.1 59.4 324.2
H15 -168.6 184.4 80.5
H16 124.6 -114.7 -178.7
H17 144.8 -1.7 -400.5
H18 -17.0 199.3 -416.6
H19 81.9 -155.4 53.8

Forces:
O1 -0.099 5.086 -3.379
N2 -8.340 -0.454 15.307
O3 11.420 -11.616 -8.841
C4 -4.556 10.591 -5.983
C5 3.070 -1.178 -9.298
C6 -25.790 25.027 20.419
C7 9.855 -10.208 -6.785
C8 -12.061 16.915 0.173
C9 15.528 -16.971 -12.572
C10 -2.926 3.344 0.956
C11 4.940 -12.377 21.514
S12 1.453 -0.101 1.518
N13 16.760 -24.712 3.205
H14 -2.770 2.027 4.305
H15 3.035 -4.261 1.096
H16 -1.479 3.316 -0.271
H17 3.973 -3.661 -3.923
H18 -7.961 12.994 -18.220
H19 -4.055 6.239 0.778

**C/N=C(/CCC#N)c1cccs1**

Energy above the relaxed shape: 883 zJ

Positions:
C1 -23.6 215.3 -118.8
N2 -90.5 102.8 -98.6
C3 -43.7 0.6 -22.8
C4 -128.4 -114.3 7.4
C5 -253.8 -109.3 -64.2
C6 -331.2 -232.3 -39.0
N7 -387.0 -323.2 -20.3
C8 91.4 5.8 43.8
C9 156.8 119.2 94.7
C10 295.6 55.4 158.2
C11 334.5 -60.1 127.4
S12 187.2 -129.8 43.8
H13 93.7 198.2 -127.1
H14 -27.3 297.5 -53.1
H15 -46.6 241.2 -233.8
H16 -139.1 -129.7 96.9
H17 -65.9 -201.5 -36.6
H18 -320.8 -32.3 -43.1
H19 -243.2 -95.8 -168.3
H20 117.8 213.9 107.6
H21 345.3 125.3 213.3
H22 396.9 -118.2 142.8

Forces:
C1 8.475 3.358 -9.331
N2 -2.941 -10.936 6.350
C3 0.559 7.421 -1.595
C4 5.692 -0.365 -15.956
C5 -3.607 -2.886 -1.129
C6 8.947 14.254 -3.461
N7 -8.845 -14.358 3.063
C8 -0.400 4.720 -0.230
C9 4.885 -9.902 1.738
C10 -7.015 11.712 -1.190
C11 -20.159 6.653 -7.988
S12 2.571 -4.084 -0.358
H13 -2.801 0.374 0.520
H14 -1.561 1.464 1.304
H15 0.411 0.757 4.208
H16 -1.400 -2.422 15.421
H17 -1.681 1.309 1.429
H18 -1.063 2.636 1.653
H19 0.785 -0.349 -1.984
H20 -0.672 2.701 0.661
H21 2.734 2.563 2.357
H22 17.083 -14.620 4.512

**CC(=O)C[C@@H](O)/C=C/CO**

Energy above the relaxed shape: 85 zJ

Positions:
C1 103.0 -119.5 347.4
C2 -5.4 -75.4 251.3
O3 -121.6 -88.5 277.4
C4 44.3 -11.0 120.5
C5 -73.6 12.3 23.5
O6 -164.1 106.2 83.1
C7 -21.2 69.9 -107.3
C8 -16.3 6.5 -222.2
C9 35.7 66.8 -344.3
O10 -63.0 78.7 -448.9
H11 164.4 -196.5 300.1
H12 168.2 -33.4 367.4
H13 59.5 -160.8 437.4
H14 118.3 -85.9 74.5
H15 95.4 74.1 143.7
H16 -122.7 -81.4 0.2
H17 -193.5 64.0 155.7
H18 20.8 172.8 -96.2
H19 -66.4 -92.1 -232.2
H20 79.7 170.5 -327.1
H21 111.8 6.0 -392.1
H22 -140.6 124.6 -410.6

Forces:
C1 0.185 0.213 -0.697
C2 2.499 0.394 -0.374
O3 -1.826 -0.168 0.127
C4 -2.118 -6.639 -1.577
C5 1.357 1.701 -0.592
O6 3.126 2.709 -6.968
C7 0.206 2.100 3.274
C8 -1.792 -2.039 -0.312
C9 0.991 2.833 -2.573
O10 -1.176 0.403 1.282
H11 0.011 0.167 -0.027
H12 -0.213 -0.467 0.208
H13 -0.073 0.233 0.281
H14 -1.452 1.712 0.887
H15 2.167 3.999 0.726
H16 -0.349 -0.497 0.306
H17 -2.855 -3.390 6.420
H18 -0.503 -1.322 -0.389
H19 0.867 0.970 0.093
H20 -0.630 -2.077 0.222
H21 0.382 -0.156 0.246
H22 1.199 -0.674 -0.567